**Computed proton affinities (gas phase, 298.15 K, ±0.5 kcal/mol)**

CC(=O)NCCCCC#N:

ion formed: atom; proton affinity (kcal/mol)
- CC(=[OH+])NCCCCC#N: O; 219.3
- CC(=O)NCCCCC#[NH+]: N; 202.1

CSC(=O)Cc1ccc(Cl)cc1:

- CSC(=[OH+])Cc1ccc(Cl)cc1: O; 203.8
- C[SH+]C(=O)Cc1ccc(Cl)cc1: S; 192.0